# Computed bond dissociation enthalpies (gas phase, 298.15 K, from a machine-learned potential, ±0.5 kcal/mol)

## CNC(=O)OCOC

| bond | radicals formed | bond dissociation enthalpy (kcal/mol) |
| --- | --- | --- |
| C-O | CNC(=O)OC[O] + [CH3] (methyl radical) | 81.5 |
| C-O | [CH2]OC(=O)NC + C[O] (methoxy radical) | 88.2 |
| C-O | CNC([O])=O + [CH2]OC | 89.1 |
| C-H | [CH2]NC(=O)OCOC + [H] (hydrogen atom) | 92.9 |
| C-N | [CH3] (methyl radical) + COCOC([NH])=O | 94.7 |
| C-O | CN[C]=O + COC[O] | 95.5 |
| C-H | CNC(=O)O[CH]OC + [H] (hydrogen atom) | 97.7 |
| C-H | [CH2]OCOC(=O)NC + [H] (hydrogen atom) | 97.9 |
| C-N | C[NH] + COCO[C]=O | 99.9 |
| N-H | C[N]C(=O)OCOC + [H] (hydrogen atom) | 106.8 |

## CNC(=O)OCS

| bond | radicals formed | bond dissociation enthalpy (kcal/mol) |
| --- | --- | --- |
| C-S | [CH2]OC(=O)NC + [SH] (sulfanyl radical) | 74.8 |
| C-O | CNC([O])=O + [CH2]S | 83.6 |
| S-H | CNC(=O)OC[S] + [H] (hydrogen atom) | 87.9 |
| C-H | [CH2]NC(=O)OCS + [H] (hydrogen atom) | 94.3 |
| C-N | [CH3] (methyl radical) + [NH]C(=O)OCS | 95.9 |
| C-H | CNC(=O)O[CH]S + [H] (hydrogen atom) | 97.0 |
| C-O | CN[C]=O + [O]CS | 99.2 |
| C-N | C[NH] + O=[C]OCS | 102.9 |
| N-H | C[N]C(=O)OCS + [H] (hydrogen atom) | 107.9 |

## CNC(=O)OCSC

| bond | radicals formed | bond dissociation enthalpy (kcal/mol) |
| --- | --- | --- |
| C-S | [CH2]OC(=O)NC + C[S] | 71.2 |
| C-S | CNC(=O)OC[S] + [CH3] (methyl radical) | 72.6 |
| C-O | CNC([O])=O + [CH2]SC | 80.3 |
| C-H | [CH2]NC(=O)OCSC + [H] (hydrogen atom) | 93.4 |
| C-H | CNC(=O)O[CH]SC + [H] (hydrogen atom) | 93.9 |
| C-N | [CH3] (methyl radical) + CSCOC([NH])=O | 94.4 |
| C-H | [CH2]SCOC(=O)NC + [H] (hydrogen atom) | 94.8 |
| C-O | CN[C]=O + CSC[O] | 95.8 |
| C-N | C[NH] + CSCO[C]=O | 100.8 |
| N-H | C[N]C(=O)OCSC + [H] (hydrogen atom) | 106.9 |